Enthalpies of homolysis (calculated, isolated molecules, 298.15 K, from a machine-learned potential, ±0.5 kcal/mol):

**NC1CCC(N)C1**

{"bond": "N-H", "radicals_formed": "[NH]C1CCC(N)C1 + [H]", "enthalpy_of_homolysis_kcal_per_mol": 99.4}
{"bond": "C-H", "radicals_formed": "NC1[CH]C(N)CC1 + [H]", "enthalpy_of_homolysis_kcal_per_mol": 97.5}
{"bond": "C-H", "radicals_formed": "NC1[CH]CC(N)C1 + [H]", "enthalpy_of_homolysis_kcal_per_mol": 97.2}
{"bond": "C-H", "radicals_formed": "N[C]1CCC(N)C1 + [H]", "enthalpy_of_homolysis_kcal_per_mol": 90.1}
{"bond": "C-N", "radicals_formed": "[NH2] + NC1C[CH]CC1", "enthalpy_of_homolysis_kcal_per_mol": 83.4}

**NC1CCC(O)C1**

{"bond": "O-H", "radicals_formed": "NC1CCC([O])C1 + [H]", "enthalpy_of_homolysis_kcal_per_mol": 107.1}
{"bond": "C-H", "radicals_formed": "NC1[CH]C(O)CC1 + [H]", "enthalpy_of_homolysis_kcal_per_mol": 101.7}
{"bond": "N-H", "radicals_formed": "[NH]C1CCC(O)C1 + [H]", "enthalpy_of_homolysis_kcal_per_mol": 101.4}
{"bond": "C-H", "radicals_formed": "NC1[CH]CC(O)C1 + [H]", "enthalpy_of_homolysis_kcal_per_mol": 100.1}
{"bond": "C-H", "radicals_formed": "NC1C[CH]C(O)C1 + [H]", "enthalpy_of_homolysis_kcal_per_mol": 97.2}
{"bond": "C-H", "radicals_formed": "NC1CC[C](O)C1 + [H]", "enthalpy_of_homolysis_kcal_per_mol": 96.7}
{"bond": "C-O", "radicals_formed": "NC1C[CH]CC1 + [OH]", "enthalpy_of_homolysis_kcal_per_mol": 95.8}
{"bond": "C-H", "radicals_formed": "N[C]1CCC(O)C1 + [H]", "enthalpy_of_homolysis_kcal_per_mol": 93.2}
{"bond": "C-N", "radicals_formed": "[NH2] + OC1C[CH]CC1", "enthalpy_of_homolysis_kcal_per_mol": 86.6}

**NCC1CCC(C(=O)O)C1**

{"bond": "C-O", "radicals_formed": "NCC1CCC([C]=O)C1 + [OH]", "enthalpy_of_homolysis_kcal_per_mol": 109.4}
{"bond": "O-H", "radicals_formed": "NCC1CCC(C([O])=O)C1 + [H]", "enthalpy_of_homolysis_kcal_per_mol": 109.4}
{"bond": "N-H", "radicals_formed": "[NH]CC1CCC(C(=O)O)C1 + [H]", "enthalpy_of_homolysis_kcal_per_mol": 99.8}
{"bond": "C-H", "radicals_formed": "NCC1[CH]CC(C(=O)O)C1 + [H]", "enthalpy_of_homolysis_kcal_per_mol": 97.6}
{"bond": "C-H", "radicals_formed": "NCC1[CH]C(C(=O)O)CC1 + [H]", "enthalpy_of_homolysis_kcal_per_mol": 97.1}
{"bond": "C-H", "radicals_formed": "NCC1C[CH]C(C(=O)O)C1 + [H]", "enthalpy_of_homolysis_kcal_per_mol": 97.1}
{"bond": "C-H", "radicals_formed": "NC[C]1CCC(C(=O)O)C1 + [H]", "enthalpy_of_homolysis_kcal_per_mol": 96.2}
{"bond": "C-H", "radicals_formed": "N[CH]C1CCC(C(=O)O)C1 + [H]", "enthalpy_of_homolysis_kcal_per_mol": 92.3}
{"bond": "C-C", "radicals_formed": "NCC1C[CH]CC1 + O=[C]O", "enthalpy_of_homolysis_kcal_per_mol": 90.0}
{"bond": "C-H", "radicals_formed": "NCC1CC[C](C(=O)O)C1 + [H]", "enthalpy_of_homolysis_kcal_per_mol": 88.8}
{"bond": "C-N", "radicals_formed": "[NH2] + [CH2]C1CCC(C(=O)O)C1", "enthalpy_of_homolysis_kcal_per_mol": 85.9}
{"bond": "C-C", "radicals_formed": "[CH2]N + O=C(O)C1C[CH]CC1", "enthalpy_of_homolysis_kcal_per_mol": 79.7}

**NCC1CCC([N+](=O)[O-])C1**

{"bond": "N-H", "radicals_formed": "[NH]CC1CCC([N+](=O)[O-])C1 + [H]", "enthalpy_of_homolysis_kcal_per_mol": 99.8}
{"bond": "C-H", "radicals_formed": "NCC1[CH]C([N+](=O)[O-])CC1 + [H]", "enthalpy_of_homolysis_kcal_per_mol": 97.3}
{"bond": "C-H", "radicals_formed": "NCC1C[CH]C([N+](=O)[O-])C1 + [H]", "enthalpy_of_homolysis_kcal_per_mol": 97.1}
{"bond": "C-H", "radicals_formed": "NCC1[CH]CC([N+](=O)[O-])C1 + [H]", "enthalpy_of_homolysis_kcal_per_mol": 97.0}
{"bond": "C-H", "radicals_formed": "NC[C]1CCC([N+](=O)[O-])C1 + [H]", "enthalpy_of_homolysis_kcal_per_mol": 95.7}
{"bond": "C-H", "radicals_formed": "NCC1CC[C]([N+](=O)[O-])C1 + [H]", "enthalpy_of_homolysis_kcal_per_mol": 92.5}
{"bond": "C-H", "radicals_formed": "N[CH]C1CCC([N+](=O)[O-])C1 + [H]", "enthalpy_of_homolysis_kcal_per_mol": 92.0}
{"bond": "C-N", "radicals_formed": "[NH2] + [CH2]C1CCC([N+](=O)[O-])C1", "enthalpy_of_homolysis_kcal_per_mol": 85.9}
{"bond": "C-C", "radicals_formed": "[CH2]N + O=[N+]([O-])C1C[CH]CC1", "enthalpy_of_homolysis_kcal_per_mol": 80.3}
{"bond": "C-N", "radicals_formed": "NCC1C[CH]CC1 + O=[N+][O-]", "enthalpy_of_homolysis_kcal_per_mol": 61.0}

**O=C(O)C1CCC(C(=O)O)C1**

{"bond": "C-O", "radicals_formed": "O=[C]C1CCC(C(=O)O)C1 + [OH]", "enthalpy_of_homolysis_kcal_per_mol": 109.2}
{"bond": "O-H", "radicals_formed": "[O]C(=O)C1CCC(C(=O)O)C1 + [H]", "enthalpy_of_homolysis_kcal_per_mol": 109.2}
{"bond": "C-H", "radicals_formed": "O=C(O)C1[CH]C(C(=O)O)CC1 + [H]", "enthalpy_of_homolysis_kcal_per_mol": 97.5}
{"bond": "C-H", "radicals_formed": "O=C(O)C1[CH]CC(C(=O)O)C1 + [H]", "enthalpy_of_homolysis_kcal_per_mol": 97.2}
{"bond": "C-C", "radicals_formed": "O=[C]O + O=C(O)C1C[CH]CC1", "enthalpy_of_homolysis_kcal_per_mol": 90.0}
{"bond": "C-H", "radicals_formed": "O=C(O)[C]1CCC(C(=O)O)C1 + [H]", "enthalpy_of_homolysis_kcal_per_mol": 89.4}

**O=C(O)C1CCC(c2ccccc2)C1**

{"bond": "C-H", "radicals_formed": "O=C(O)C1CCC(c2cc[c]cc2)C1 + [H]", "enthalpy_of_homolysis_kcal_per_mol": 112.8}
{"bond": "C-H", "radicals_formed": "O=C(O)C1CCC(c2c[c]ccc2)C1 + [H]", "enthalpy_of_homolysis_kcal_per_mol": 112.4}
{"bond": "C-H", "radicals_formed": "O=C(O)C1CCC(c2[c]cccc2)C1 + [H]", "enthalpy_of_homolysis_kcal_per_mol": 112.4}
{"bond": "O-H", "radicals_formed": "[O]C(=O)C1CCC(c2ccccc2)C1 + [H]", "enthalpy_of_homolysis_kcal_per_mol": 109.3}
{"bond": "C-O", "radicals_formed": "O=[C]C1CCC(c2ccccc2)C1 + [OH]", "enthalpy_of_homolysis_kcal_per_mol": 109.3}
{"bond": "C-C", "radicals_formed": "O=C(O)C1C[CH]CC1 + [c]1ccccc1", "enthalpy_of_homolysis_kcal_per_mol": 100.3}
{"bond": "C-H", "radicals_formed": "O=C(O)C1C[CH]C(c2ccccc2)C1 + [H]", "enthalpy_of_homolysis_kcal_per_mol": 97.4}
{"bond": "C-H", "radicals_formed": "O=C(O)C1[CH]CC(c2ccccc2)C1 + [H]", "enthalpy_of_homolysis_kcal_per_mol": 97.3}
{"bond": "C-H", "radicals_formed": "O=C(O)C1[CH]C(c2ccccc2)CC1 + [H]", "enthalpy_of_homolysis_kcal_per_mol": 97.0}
{"bond": "C-C", "radicals_formed": "O=[C]O + [CH]1CCC(c2ccccc2)C1", "enthalpy_of_homolysis_kcal_per_mol": 90.2}
{"bond": "C-H", "radicals_formed": "O=C(O)[C]1CCC(c2ccccc2)C1 + [H]", "enthalpy_of_homolysis_kcal_per_mol": 89.1}
{"bond": "C-H", "radicals_formed": "O=C(O)C1CC[C](c2ccccc2)C1 + [H]", "enthalpy_of_homolysis_kcal_per_mol": 84.4}

**O=[N+]([O-])C1CCC(CO)C1**

{"bond": "O-H", "radicals_formed": "[O]CC1CCC([N+](=O)[O-])C1 + [H]", "enthalpy_of_homolysis_kcal_per_mol": 105.0}
{"bond": "C-H", "radicals_formed": "O=[N+]([O-])C1C[CH]C(CO)C1 + [H]", "enthalpy_of_homolysis_kcal_per_mol": 98.2}
{"bond": "C-H", "radicals_formed": "O=[N+]([O-])C1[CH]CC(CO)C1 + [H]", "enthalpy_of_homolysis_kcal_per_mol": 97.4}
{"bond": "C-H", "radicals_formed": "O=[N+]([O-])C1[CH]C(CO)CC1 + [H]", "enthalpy_of_homolysis_kcal_per_mol": 96.4}
{"bond": "C-H", "radicals_formed": "O=[N+]([O-])C1CC[C](CO)C1 + [H]", "enthalpy_of_homolysis_kcal_per_mol": 95.7}
{"bond": "C-O", "radicals_formed": "[CH2]C1CCC([N+](=O)[O-])C1 + [OH]", "enthalpy_of_homolysis_kcal_per_mol": 94.6}
{"bond": "C-H", "radicals_formed": "O=[N+]([O-])C1CCC([CH]O)C1 + [H]", "enthalpy_of_homolysis_kcal_per_mol": 94.4}
{"bond": "C-H", "radicals_formed": "O=[N+]([O-])[C]1CCC(CO)C1 + [H]", "enthalpy_of_homolysis_kcal_per_mol": 93.2}
{"bond": "C-C", "radicals_formed": "O=[N+]([O-])C1C[CH]CC1 + [CH2]O", "enthalpy_of_homolysis_kcal_per_mol": 84.7}
{"bond": "C-N", "radicals_formed": "O=[N+][O-] + OCC1C[CH]CC1", "enthalpy_of_homolysis_kcal_per_mol": 61.2}

**O=[N+]([O-])C1CCC(F)C1**

{"bond": "C-F", "radicals_formed": "O=[N+]([O-])C1C[CH]CC1 + [F]", "enthalpy_of_homolysis_kcal_per_mol": 113.4}
{"bond": "C-H", "radicals_formed": "O=[N+]([O-])C1CC[C](F)C1 + [H]", "enthalpy_of_homolysis_kcal_per_mol": 99.9}
{"bond": "C-H", "radicals_formed": "O=[N+]([O-])C1[CH]C(F)CC1 + [H]", "enthalpy_of_homolysis_kcal_per_mol": 99.3}
{"bond": "C-H", "radicals_formed": "O=[N+]([O-])C1C[CH]C(F)C1 + [H]", "enthalpy_of_homolysis_kcal_per_mol": 99.1}
{"bond": "C-H", "radicals_formed": "O=[N+]([O-])C1[CH]CC(F)C1 + [H]", "enthalpy_of_homolysis_kcal_per_mol": 98.6}
{"bond": "C-H", "radicals_formed": "O=[N+]([O-])[C]1CCC(F)C1 + [H]", "enthalpy_of_homolysis_kcal_per_mol": 93.1}
{"bond": "C-N", "radicals_formed": "O=[N+][O-] + FC1C[CH]CC1", "enthalpy_of_homolysis_kcal_per_mol": 60.4}